## Tautomers (computed, isolated molecules, 298.15 K, ±4 kJ/mol)

{"tautomer_a": "O=C(Nc1c[nH]nc1Cc1ccccc1)C1CCOS1", "tautomer_b": "OC(=Nc1cn[nH]c1Cc1ccccc1)C1CCOS1", "delta_h_a_to_b_kj_per_mol": 66, "delta_g_a_to_b_kj_per_mol": 65, "b_at_equilibrium": "<1"}
{"tautomer_a": "O=C(Nc1c[nH]nc1Cc1ccccc1)C1CCOS1", "tautomer_b": "OC(Nc1cn[nH]c1Cc1ccccc1)=C1CCOS1", "delta_h_a_to_b_kj_per_mol": 120, "delta_g_a_to_b_kj_per_mol": 117, "b_at_equilibrium": "<1"}
{"tautomer_a": "O=C(Nc1c[nH]nc1Cc1ccccc1)C1CCOS1", "tautomer_b": "OC(=Nc1c[nH]nc1Cc1ccccc1)C1CCOS1", "delta_h_a_to_b_kj_per_mol": 70, "delta_g_a_to_b_kj_per_mol": 70, "b_at_equilibrium": "<1"}
{"tautomer_a": "O=C(Nc1c[nH]nc1Cc1ccccc1)C1CCOS1", "tautomer_b": "OC(Nc1c[nH]nc1Cc1ccccc1)=C1CCOS1", "delta_h_a_to_b_kj_per_mol": 112, "delta_g_a_to_b_kj_per_mol": 109, "b_at_equilibrium": "<1"}
{"tautomer_a": "O=C(Nc1cc(OC(F)(F)F)c(F)cn1)Nc1cccnn1", "tautomer_b": "O=C(N=c1cc(OC(F)(F)F)c(F)c[nH]1)Nc1cccnn1", "delta_h_a_to_b_kj_per_mol": 28, "delta_g_a_to_b_kj_per_mol": 29, "b_at_equilibrium": "<1"}
{"tautomer_a": "O=C(Nc1cc(OC(F)(F)F)c(F)cn1)Nc1cccnn1", "tautomer_b": "OC(=Nc1cc(OC(F)(F)F)c(F)cn1)N=c1cccn[nH]1", "delta_h_a_to_b_kj_per_mol": 44, "delta_g_a_to_b_kj_per_mol": 47, "b_at_equilibrium": "<1"}
{"tautomer_a": "O=C(Nc1cc(OC(F)(F)F)c(F)cn1)Nc1cccnn1", "tautomer_b": "O=C(N=c1cc(OC(F)(F)F)c(F)c[nH]1)N=c1cccn[nH]1", "delta_h_a_to_b_kj_per_mol": 67, "delta_g_a_to_b_kj_per_mol": 70, "b_at_equilibrium": "<1"}
{"tautomer_a": "O=C(Nc1cc(OC(F)(F)F)c(F)cn1)Nc1cccnn1", "tautomer_b": "O=C(N=c1cccn[nH]1)Nc1cc(OC(F)(F)F)c(F)cn1", "delta_h_a_to_b_kj_per_mol": -3, "delta_g_a_to_b_kj_per_mol": -1, "b_at_equilibrium": 62}
{"tautomer_a": "O=C(Nc1cc2c(S)nnnc2cc1F)NC1CC2CCCC21", "tautomer_b": "OC(=NC1CC2CCCC21)Nc1cc2c(S)nnnc2cc1F", "delta_h_a_to_b_kj_per_mol": 65, "delta_g_a_to_b_kj_per_mol": 65, "b_at_equilibrium": "<1"}
{"tautomer_a": "O=C(Nc1cc2c(S)nnnc2cc1F)NC1CC2CCCC21", "tautomer_b": "OC(=NC1CC2CCCC21)Nc1cc2c(=S)nn[nH]c2cc1F", "delta_h_a_to_b_kj_per_mol": 90, "delta_g_a_to_b_kj_per_mol": 90, "b_at_equilibrium": "<1"}
{"tautomer_a": "O=C(Nc1cc2c(S)nnnc2cc1F)NC1CC2CCCC21", "tautomer_b": "OC(=Nc1cc2c(=S)[nH]nnc2cc1F)NC1CC2CCCC21", "delta_h_a_to_b_kj_per_mol": 24, "delta_g_a_to_b_kj_per_mol": 23, "b_at_equilibrium": "<1"}
{"tautomer_a": "O=C(Nc1cc2c(S)nnnc2cc1F)NC1CC2CCCC21", "tautomer_b": "OC(=NC1CC2CCCC21)Nc1cc2c(=S)[nH]nnc2cc1F", "delta_h_a_to_b_kj_per_mol": 32, "delta_g_a_to_b_kj_per_mol": 33, "b_at_equilibrium": "<1"}
{"tautomer_a": "O=C(Nc1cc2ccccc2cn1)c1ccccc1", "tautomer_b": "O=C(N=c1cc2ccccc2c[nH]1)c1ccccc1", "delta_h_a_to_b_kj_per_mol": 43, "delta_g_a_to_b_kj_per_mol": 46, "b_at_equilibrium": "<1"}
{"tautomer_a": "O=C(Nc1cc2ccccc2cn1)c1ccccc1", "tautomer_b": "OC(=Nc1cc2ccccc2cn1)c1ccccc1", "delta_h_a_to_b_kj_per_mol": 23, "delta_g_a_to_b_kj_per_mol": 25, "b_at_equilibrium": "<1"}
{"tautomer_a": "O=C(Nc1cc2ncccc2[nH]1)c1ccc(O)cc1", "tautomer_b": "O=C1C=CC(=C(O)N=C2Cc3ncccc3N2)C=C1", "delta_h_a_to_b_kj_per_mol": 123, "delta_g_a_to_b_kj_per_mol": 122, "b_at_equilibrium": "<1"}
{"tautomer_a": "O=C(Nc1cc2ncccc2[nH]1)c1ccc(O)cc1", "tautomer_b": "O=C(Nc1cc2[nH]cccc-2n1)c1ccc(O)cc1", "delta_h_a_to_b_kj_per_mol": 32, "delta_g_a_to_b_kj_per_mol": 32, "b_at_equilibrium": "<1"}
{"tautomer_a": "O=C(Nc1cc2ncccc2[nH]1)c1ccc(O)cc1", "tautomer_b": "O=C1C=CC(C(O)=Nc2cc3ncccc3[nH]2)C=C1", "delta_h_a_to_b_kj_per_mol": 138, "delta_g_a_to_b_kj_per_mol": 137, "b_at_equilibrium": "<1"}
{"tautomer_a": "O=C(Nc1cc2ncccc2[nH]1)c1ccc(O)cc1", "tautomer_b": "O=C1C=CC(C(O)=Nc2cc3[nH]cccc-3n2)C=C1", "delta_h_a_to_b_kj_per_mol": 138, "delta_g_a_to_b_kj_per_mol": 139, "b_at_equilibrium": "<1"}
{"tautomer_a": "O=C(Nc1cc[nH]c1)C1CCNCN1", "tautomer_b": "OC(=Nc1cc[nH]c1)C1CCNCN1", "delta_h_a_to_b_kj_per_mol": 43, "delta_g_a_to_b_kj_per_mol": 46, "b_at_equilibrium": "<1"}
{"tautomer_a": "O=C(Nc1cc[nH]c1)C1CCNCN1", "tautomer_b": "OC(Nc1cc[nH]c1)=C1CCNCN1", "delta_h_a_to_b_kj_per_mol": 106, "delta_g_a_to_b_kj_per_mol": 102, "b_at_equilibrium": "<1"}
{"tautomer_a": "O=C(Nc1cc[nH]c1NO)c1[nH]cnc1B(O)O", "tautomer_b": "ONc1[nH]ccc1NC(O)=C1N=CN=C1B(O)O", "delta_h_a_to_b_kj_per_mol": 53, "delta_g_a_to_b_kj_per_mol": 51, "b_at_equilibrium": "<1"}
{"tautomer_a": "O=C(Nc1cc[nH]c1NO)c1[nH]cnc1B(O)O", "tautomer_b": "O=C(NC1C=CNC1=NO)c1[nH]cnc1B(O)O", "delta_h_a_to_b_kj_per_mol": 9, "delta_g_a_to_b_kj_per_mol": 7, "b_at_equilibrium": 6}
{"tautomer_a": "O=C(Nc1cc[nH]c1NO)c1[nH]cnc1B(O)O", "tautomer_b": "ONc1[nH]ccc1N=C(O)C1N=CN=C1B(O)O", "delta_h_a_to_b_kj_per_mol": 145, "delta_g_a_to_b_kj_per_mol": 144, "b_at_equilibrium": "<1"}
{"tautomer_a": "O=C(Nc1ccc([N+](=O)[O-])s1)c1cccc2ccccc12", "tautomer_b": "O=[N+]([O-])c1ccc(N=C(O)c2cccc3ccccc23)s1", "delta_h_a_to_b_kj_per_mol": 51, "delta_g_a_to_b_kj_per_mol": 51, "b_at_equilibrium": "<1"}
{"tautomer_a": "O=C(Nc1ccc([N+](=O)[O-])s1)c1cccc2ccccc12", "tautomer_b": "O=C(N=C1CC=C([N+](=O)[O-])S1)c1cccc2ccccc12", "delta_h_a_to_b_kj_per_mol": 64, "delta_g_a_to_b_kj_per_mol": 64, "b_at_equilibrium": "<1"}